## Conformers, computed (gas phase, atoms numbered as in the SMILES, hydrogens last, from a machine-learned potential, ±0.1 kcal/mol)

### FC(F)(F)c1ccc(C2=C[C@@H]2C2CCC2)cc1

| conformer | shape | energy above the lowest (kcal/mol) |
| --- | --- | --- |
| 1 | F1-C2-C5-C6 109°; C7-C8-C9-C10 176°; C10-C11-C12-C13 99° | 0.00 |
| 2 | F1-C2-C5-C6 91°; C7-C8-C9-C10 -179°; C10-C11-C12-C13 -46° | 0.21 |

### COC(=O)[C@@H]1N[C@@H]1[S@@](C)=O

| conformer | shape | energy above the lowest (kcal/mol) |
| --- | --- | --- |
| 1 | C1-O2-C3-O4 -11°; O2-C3-C5-N6 -30°; N6-C7-S8-C9 -150° | 0.00 |
| 2 | C1-O2-C3-O4 2°; O2-C3-C5-N6 -169°; N6-C7-S8-C9 87° | 0.63 |
| 3 | C1-O2-C3-O4 6°; O2-C3-C5-N6 152°; N6-C7-S8-C9 -155° | 1.66 |

### COC(=O)[C@@H]1N[C@H]1[S@@](C)=O

| conformer | shape | energy above the lowest (kcal/mol) |
| --- | --- | --- |
| 1 | C1-O2-C3-O4 0°; O2-C3-C5-N6 -136°; N6-C7-S8-C9 -86°; hydrogen bond N6-H···O10 2.21 Å | 0.00 |
| 2 | C1-O2-C3-O4 1°; O2-C3-C5-N6 -160°; N6-C7-S8-C9 -59° | 0.33 |
| 3 | C1-O2-C3-O4 0°; O2-C3-C5-N6 -162°; N6-C7-S8-C9 156° | 1.55 |

### COC(=O)[C@@H]1N[C@H]1[S@](C)=O

| conformer | shape | energy above the lowest (kcal/mol) |
| --- | --- | --- |
| 1 | C1-O2-C3-O4 1°; O2-C3-C5-N6 -161°; N6-C7-S8-C9 -78° | 0.00 |
| 2 | C1-O2-C3-O4 -1°; O2-C3-C5-N6 -139°; N6-C7-S8-C9 144° | 0.73 |
| 3 | C1-O2-C3-O4 2°; O2-C3-C5-N6 35°; N6-C7-S8-C9 143° | 1.04 |
| 4 | C1-O2-C3-O4 -1°; O2-C3-C5-N6 25°; N6-C7-S8-C9 -77° | 2.12 |